# Calculated reaction thermochemistry (gas phase, 298.15 K, ±0.03 eV)

reaction: ΔH (eV) | ΔG (eV)
- C=CC(CCl)OCC=CSC -> C=CC(=C)OCC=CSC + Cl (hydrogen chloride): 0.307 | -0.166
- C=CC(CCl)OCC=CSC + C=CC=C (1,3-butadiene) -> CSC=CCOC(CCl)C1CC=CCC1: -1.685 | -1.040
- C=CC(CCl)OCC=CSC + BrBr (bromine) -> C=CC(CCl)OCC(Br)C(Br)SC: -1.137 | -0.595
- C=CC(CCl)OCC=CSC + OO (hydrogen peroxide) -> C=CC(CCl)OCC=CS(C)=O + O (water): -2.214 | -2.151